**Calculated electron affinities of radicals (gas phase, 298.15 K, from a machine-learned potential, ±0.4 kcal/mol)**

radical,anion,electron affinity (kcal/mol)
C1=C[N]CC1,C1=C[N-]CC1,18.2
[CH2]C(=O)N1C=CCC1,[CH2-]C(=O)N1C=CCC1,41.6